# Reaction enthalpies from bond strengths, calculated (gas phase, 298.15 K, bond dissociation enthalpies in kJ/mol, ±2 kJ/mol)

COC(=O)CC(=O)OC + F → COC(=O)CC(=O)OCF + [H][H]
Broken: C-H in COC(=O)CC(=O)OC 418, F-H in F 570
Formed: C-F in COC(=O)CC(=O)OCF 482, H-H in [H][H] 435
ΔH = 988 - 917 = 71 kJ/mol

O=CC1CN(O)CCO1 + F → ON1CCOC(F)C1 + C=O
Broken: C-C in O=CC1CN(O)CCO1 335, F-H in F 570
Formed: C-F in ON1CCOC(F)C1 480, C-H in C=O 368
ΔH = 905 - 848 = 57 kJ/mol